**Geometry (computed, isolated molecules, Å, at the energy minimum)**

21
C7H9N3OS
C 1.956 0.636 -0.929
C -0.795 -1.376 1.495
N 2.368 -0.514 -0.397
C 0.182 -0.700 0.575
N -0.218 0.434 0.011
H -1.820 -3.142 1.631
H -1.374 3.751 -1.675
H -0.314 -1.527 2.464
S 2.078 -2.705 0.992
C 1.484 -1.195 0.331
H -1.338 2.986 -0.061
H -1.668 -2.600 0.105
C -1.194 2.831 -1.129
H 2.664 1.203 -1.514
O 0.981 2.997 -2.098
C 0.212 2.375 -1.395
N -1.181 -2.695 0.987
H -1.902 2.061 -1.430
H -1.631 -0.688 1.629
H 0.851 -3.232 1.161
C 0.658 1.099 -0.753
SMILES: CC(=O)c1cnc(S)c(CN)n1

41
C16H17F3N2O3
H -1.626 -5.920 -0.575
C 0.995 -0.451 1.249
O 2.626 -5.017 -1.091
H -1.464 0.614 -0.701
H 1.810 0.273 1.188
O 0.372 4.366 -0.609
C -0.578 0.784 -0.086
C -0.574 3.260 -0.561
H 0.500 1.771 -1.686
H 1.426 -1.413 1.520
H 0.324 0.486 3.111
F 0.826 4.147 -2.780
C 1.443 -4.462 -0.836
H 1.939 -2.374 -0.611
C -0.176 -2.824 -0.361
C -1.350 3.379 0.751
N 1.121 -6.645 -1.087
H -1.253 3.364 -1.406
C 1.160 -3.117 -0.604
C 0.270 -0.484 -0.091
C -0.092 0.021 2.217
C 0.483 4.981 -1.785
C -1.175 -3.832 -0.347
H -2.190 -3.518 -0.155
C -0.961 1.007 1.408
H -0.686 -0.833 2.538
H -2.016 0.762 1.540
F -0.658 5.570 -2.172
F 1.414 5.913 -1.688
C -0.868 -5.152 -0.579
H -1.350 4.424 1.057
H -2.390 3.095 0.571
C 0.474 -5.452 -0.825
H 1.135 2.098 -0.084
H 0.929 -0.536 -0.961
H 0.291 2.686 1.965
N 2.339 -6.460 -1.246
H -1.257 2.644 2.781
C -0.771 2.466 1.821
C 0.213 1.960 -0.652
O -0.654 -1.579 -0.136
SMILES: FC(F)(F)O[C@@H]1CC[C@@H]2CC[C@@H](Oc3ccc4nnoc4c3)[C@@H]2C1

41
C16H17F3N2O3
H 2.527 -2.204 4.370
C -1.612 -0.096 -2.917
C 1.226 1.270 -0.046
O -1.425 -2.337 -2.103
H -0.926 0.988 0.268
H 3.009 -1.516 2.012
O 1.936 0.294 0.710
H 2.697 2.361 -1.218
H 1.153 2.190 0.541
C -2.227 -3.166 -1.437
N 0.495 -0.793 5.855
C -1.465 -0.951 -1.677
H 0.658 -0.856 -1.585
H -2.330 -0.810 -1.025
C -0.169 0.834 -0.505
C -1.612 1.384 -2.540
C -0.186 -0.634 -0.928
H -0.786 -0.330 -3.592
C 0.946 1.789 -2.427
N -0.391 0.054 6.054
F -3.526 -2.864 -1.592
C 2.256 -1.015 2.601
F -2.035 -4.393 -1.886
H -1.648 1.997 -3.441
H 2.604 0.646 -1.563
C 0.563 0.762 2.652
F -2.000 -3.162 -0.115
H -0.093 -1.281 -0.056
H 1.103 2.734 -2.945
C 1.994 -1.394 3.897
C 1.550 0.049 1.984
H -2.535 -0.357 -3.434
O -0.562 0.864 4.826
H 0.013 1.574 2.208
H -2.524 1.603 -1.978
C 1.001 -0.681 4.573
C 0.320 0.359 3.965
H -0.581 2.779 -1.292
C -0.406 1.776 -1.692
H 0.978 1.005 -3.183
C 2.008 1.529 -1.340
SMILES: FC(F)(F)O[C@@H]1CC[C@@H]2CC[C@H](Oc3ccc4nnoc4c3)[C@@H]2C1

41
C16H17F3N2O3
C -2.125 -0.202 -0.076
C -1.560 0.570 -4.460
H -2.826 0.575 -0.378
H 1.149 1.893 1.023
C -0.365 -0.375 -2.669
C -1.363 0.498 -3.082
H 1.232 0.618 4.597
H -3.133 -0.108 1.881
O 2.259 -0.810 2.632
C -0.825 -0.174 -5.367
O -0.024 -0.570 -1.375
H -1.960 1.081 -2.401
H 2.122 0.547 0.420
C 1.351 0.824 1.140
H -2.050 -1.482 1.687
C -0.666 0.225 -0.380
C -2.185 -0.425 1.450
C 0.390 -1.144 -3.590
H 0.746 -1.638 -5.651
F 4.450 -0.522 2.374
C 0.813 0.853 3.620
C 0.075 0.033 0.929
H -1.219 0.327 4.125
C 1.868 0.592 2.553
H -1.212 1.433 1.902
O -2.442 1.316 -5.125
H 0.595 1.924 3.609
N -1.297 0.153 -6.625
H -0.276 -1.004 3.465
C -0.986 0.359 1.972
H -0.617 1.273 -0.695
F 3.638 -0.522 4.358
C 0.173 -1.056 -4.945
N -2.210 0.990 -6.549
H 0.303 -1.035 1.010
H 2.750 1.204 2.736
C 3.472 -1.039 3.131
H 1.147 -1.799 -3.185
F 3.659 -2.345 3.206
C -0.476 0.066 3.370
H -2.372 -1.100 -0.640
SMILES: FC(F)(F)O[C@@H]1CC[C@@H]2CC[C@H](Oc3ccc4nnoc4c3)[C@H]2C1

26
C8H15NOS
C -0.531 -0.699 0.751
H -2.038 -1.676 1.736
C -0.303 0.815 0.607
C 0.743 -2.108 -1.324
H 2.147 -0.945 0.245
H 0.217 1.125 1.518
C -1.741 1.375 0.638
H 1.154 -2.676 -0.485
C 0.466 1.316 -0.607
H -2.060 1.634 -0.371
H -1.790 2.278 1.242
H 2.384 1.517 -1.521
C 1.960 1.020 -0.646
H -3.281 -0.145 0.434
H 0.341 2.400 -0.645
H 0.322 -1.230 1.172
H -3.233 0.575 2.046
O 1.653 -1.136 -1.753
N -1.644 -0.748 1.665
C 2.338 -0.450 -0.709
C -2.618 0.250 1.210
H 2.455 1.450 0.230
S -0.913 -1.536 -0.851
H -0.003 0.916 -1.508
H 0.571 -2.779 -2.162
H 3.406 -0.541 -0.913
SMILES: C1COCS[C@@H]2NCC[C@@H]2C1

30
C11H18O
C 1.418 1.270 2.012
C -2.472 -1.271 -4.615
C 1.411 -0.201 1.672
H -0.718 -1.503 -1.480
H -2.625 -2.342 -4.650
H -2.261 -0.768 -5.547
H -2.719 0.089 0.235
H 3.417 1.421 2.833
H 2.312 2.687 3.362
H 0.957 1.960 -0.007
H -2.381 0.469 -3.457
H 1.701 3.174 1.026
C -1.778 -0.358 -0.057
H 2.686 1.870 0.358
H -3.025 -2.298 -2.281
H 0.405 1.513 2.344
C -2.816 -1.237 -2.132
C 2.204 -1.112 2.239
H -3.710 -0.791 -1.688
C -2.546 -0.603 -3.465
O -0.822 -0.099 0.867
C 1.705 2.115 0.769
C -1.660 -1.059 -1.188
H 2.177 1.064 4.039
H 2.138 -2.154 1.957
H 0.414 -1.721 0.535
C 0.467 -0.631 0.588
H 0.799 -0.258 -0.387
H 2.937 -0.851 2.988
C 2.387 1.625 3.129
SMILES: C=CC/C=C/OCC(=C)C(C)C